## Vibrations (computed, gas phase, harmonic)

### CN(C)[C@H]1CO[C@H](N)C1, C6H14N2O

Frequencies (harmonic, cm-1): 34, 102, 115, 196, 257, 270, 288, 324, 358, 416, 460, 470, 498, 580, 731, 836, 882, 903, 913, 943, 966, 1058, 1067, 1076, 1098, 1119, 1128, 1153, 1171, 1204, 1249, 1258, 1283, 1310, 1317, 1330, 1362, 1364, 1416, 1443, 1452, 1474, 1496, 1500, 1502, 1510, 1518, 1532, 1669, 2896, 2936, 2942, 3012, 3065, 3086, 3087, 3088, 3099, 3132, 3136, 3143, 3500, 3588
Zero-point energy: 5.661 eV
Entropy at 298.15 K (vibrations below 60 cm^-1 counted as 60): 399.6 J/(mol K)
Rotational constants (GHz): 3.210, 1.054, 0.884

### CN(C)[C@H]1CO[C@@H](N)C1, C6H14N2O

Frequencies (harmonic, cm-1): 3, 102, 109, 200, 256, 267, 322, 334, 358, 377, 467, 491, 523, 558, 648, 833, 881, 883, 926, 944, 1017, 1050, 1068, 1078, 1104, 1118, 1135, 1167, 1187, 1206, 1246, 1258, 1282, 1308, 1316, 1341, 1366, 1368, 1415, 1443, 1464, 1474, 1494, 1498, 1501, 1511, 1518, 1535, 1671, 2906, 2936, 2942, 3016, 3037, 3048, 3085, 3087, 3090, 3130, 3132, 3137, 3509, 3599
Zero-point energy: 5.658 eV
Entropy at 298.15 K (vibrations below 60 cm^-1 counted as 60): 399.8 J/(mol K)
Rotational constants (GHz): 3.497, 1.002, 0.827

### CN(C)[C@H]1CO[C@@H](N[N+](=O)[O-])C1, C6H13N3O3

Frequencies (harmonic, cm-1): 19, 66, 72, 103, 168, 196, 207, 250, 266, 310, 328, 401, 462, 484, 503, 564, 605, 649, 708, 786, 805, 872, 903, 941, 948, 1012, 1029, 1065, 1070, 1100, 1101, 1112, 1137, 1160, 1196, 1235, 1257, 1263, 1296, 1314, 1326, 1350, 1363, 1379, 1384, 1415, 1445, 1458, 1476, 1496, 1501, 1504, 1512, 1519, 1530, 1676, 2928, 2945, 2950, 3002, 3061, 3089, 3090, 3130, 3134, 3136, 3138, 3156, 3553
Zero-point energy: 5.741 eV
Entropy at 298.15 K (vibrations below 60 cm^-1 counted as 60): 451.7 J/(mol K)
Rotational constants (GHz): 2.579, 0.422, 0.407

### CN(C)[C@H]1CO[C@H](OS(=O)(=O)O)C1, C6H13NO5S

Frequencies (harmonic, cm-1): 46, 54, 66, 121, 155, 188, 190, 256, 264, 293, 328, 339, 391, 405, 450, 474, 497, 528, 543, 577, 605, 647, 763, 835, 864, 888, 906, 940, 946, 958, 1011, 1068, 1095, 1103, 1105, 1135, 1140, 1189, 1215, 1239, 1254, 1263, 1279, 1313, 1318, 1343, 1364, 1390, 1391, 1423, 1446, 1475, 1480, 1488, 1498, 1502, 1512, 1519, 1528, 2948, 2950, 2955, 3067, 3074, 3088, 3092, 3126, 3132, 3138, 3152, 3155, 3610
Zero-point energy: 5.771 eV
Entropy at 298.15 K (vibrations below 60 cm^-1 counted as 60): 472.5 J/(mol K)
Rotational constants (GHz): 1.796, 0.362, 0.351

### CN(C)[C@H]1CO[C@@H](OS(=O)(=O)O)C1, C6H13NO5S

Frequencies (harmonic, cm-1): 26, 58, 79, 125, 170, 190, 210, 250, 264, 301, 322, 344, 392, 400, 455, 478, 495, 525, 553, 588, 593, 648, 748, 807, 867, 878, 905, 942, 962, 975, 1030, 1069, 1098, 1101, 1105, 1132, 1150, 1189, 1230, 1241, 1257, 1263, 1281, 1311, 1317, 1336, 1360, 1393, 1396, 1421, 1445, 1475, 1480, 1492, 1498, 1502, 1512, 1519, 1524, 2926, 2944, 2949, 3042, 3087, 3088, 3091, 3132, 3138, 3144, 3148, 3156, 3606
Zero-point energy: 5.773 eV
Entropy at 298.15 K (vibrations below 60 cm^-1 counted as 60): 469.3 J/(mol K)
Rotational constants (GHz): 1.873, 0.349, 0.337

### COC(=O)[C@H]1C[C@H](C(=O)O)CO1, C7H10O5

Frequencies (harmonic, cm-1): 26, 38, 51, 90, 125, 150, 209, 230, 289, 330, 351, 390, 465, 578, 583, 676, 706, 737, 762, 785, 860, 864, 943, 965, 970, 998, 1047, 1072, 1110, 1152, 1165, 1186, 1206, 1218, 1240, 1244, 1255, 1310, 1321, 1330, 1376, 1404, 1423, 1480, 1491, 1497, 1508, 1529, 1808, 1817, 3048, 3067, 3082, 3102, 3114, 3145, 3150, 3155, 3182, 3775
Zero-point energy: 4.785 eV
Entropy at 298.15 K (vibrations below 60 cm^-1 counted as 60): 452.8 J/(mol K)
Rotational constants (GHz): 2.619, 0.483, 0.445